Distorted molecules, calculated forces (eV/Å, ±0.009) and positions (Å). Atoms in the order of the SMILES, hydrogens last

CCC(=O)OC(=O)Cc1ccc(C)cc1

Energy above the relaxed shape: 0.448 eV

atom,Fx (eV/Å),Fy (eV/Å),Fz (eV/Å),x (Å),y (Å),z (Å)
C1,2.916,-1.897,0.199,2.498,0.712,-2.009
C2,-0.879,0.430,0.389,2.405,-0.147,-0.747
C3,-0.146,0.156,-1.494,2.151,0.679,0.499
O4,0.004,0.392,0.370,2.027,1.871,0.492
O5,-0.435,-0.216,1.452,2.053,-0.089,1.588
C6,0.678,-0.442,0.511,1.317,0.378,2.724
O7,-0.408,0.253,-1.233,1.740,0.124,3.819
C8,1.285,0.686,1.418,-0.010,1.055,2.410
C9,-0.926,-0.446,-1.906,-0.735,0.421,1.323
C10,0.189,-0.824,1.360,-1.170,-0.901,1.410
C11,-0.458,-0.153,-1.241,-1.847,-1.540,0.396
C12,-0.031,0.351,0.211,-2.116,-0.868,-0.823
C13,-0.789,2.831,0.996,-2.874,-1.568,-1.944
C14,1.136,-0.740,2.242,-1.714,0.472,-0.943
C15,-1.339,-1.397,-0.838,-0.985,1.098,0.131
H16,-0.314,-0.100,-0.117,3.357,1.392,-1.933
H17,-0.203,0.582,0.480,2.681,0.030,-2.871
H18,-1.842,1.116,-0.273,1.638,1.258,-2.160
H19,-0.023,-0.122,0.165,1.534,-0.799,-0.846
H20,0.470,-0.119,-0.424,3.230,-0.797,-0.498
H21,0.043,0.030,-0.226,-0.553,1.044,3.362
H22,-0.235,-0.161,0.035,0.258,2.091,2.172
H23,-0.172,0.355,-0.624,-0.960,-1.459,2.344
H24,0.366,0.553,0.290,-2.202,-2.579,0.463
H25,0.189,-0.124,0.010,-3.950,-1.538,-1.729
H26,0.122,-0.112,-0.305,-2.737,-1.011,-2.861
H27,0.716,-2.292,-0.362,-2.578,-2.546,-2.040
H28,-0.216,0.555,-0.896,-1.891,1.010,-1.831
H29,0.304,0.852,-0.188,-0.673,2.104,0.037

F/C=C/C=C/C=C\[C@@H]1CO1

Energy above the relaxed shape: 1.035 eV

atom,Fx (eV/Å),Fy (eV/Å),Fz (eV/Å),x (Å),y (Å),z (Å)
F1,0.212,0.199,-0.040,-1.281,-4.955,0.471
C2,-0.855,-0.780,-0.303,-1.291,-3.820,-0.259
C3,-0.200,1.370,-1.768,-0.818,-2.686,0.236
C4,-0.907,-0.826,-2.604,-0.828,-1.429,-0.516
C5,0.849,-2.237,3.791,-0.350,-0.218,-0.163
C6,-0.031,2.907,-1.661,-0.405,0.931,-0.952
C7,1.257,-5.649,5.107,0.024,2.219,-0.698
C8,0.283,-2.484,-1.231,0.726,2.640,0.595
C9,-3.370,-0.180,0.124,2.117,2.243,0.904
O10,1.437,0.568,-1.434,0.946,1.701,1.677
H11,0.437,0.415,0.418,-1.818,-3.996,-1.206
H12,0.744,-0.238,1.967,-0.336,-2.655,1.147
H13,0.391,0.269,1.343,-1.240,-1.544,-1.574
H14,-0.521,0.600,-1.894,0.066,-0.223,0.912
H15,0.199,-0.086,0.459,-0.897,0.817,-1.933
H16,-1.080,3.979,-3.595,-0.195,2.938,-1.309
H17,-0.761,2.389,0.707,0.414,3.532,0.982
H18,0.709,-1.169,-0.537,2.545,1.612,0.189
H19,1.207,0.953,1.150,2.692,2.945,1.398

C#CC[C@@H]1C[C@@H]1/C=C\c1ccc(Cl)cc1

Energy above the relaxed shape: 0.731 eV

atom,Fx (eV/Å),Fy (eV/Å),Fz (eV/Å),x (Å),y (Å),z (Å)
C1,0.103,-0.035,-0.020,2.424,-2.379,-0.043
C2,-0.634,0.072,-0.332,1.381,-2.637,-0.580
C3,0.059,-0.543,-1.004,0.077,-2.898,-1.205
C4,0.003,-1.205,0.264,-1.062,-2.265,-0.455
C5,-0.878,-1.675,-0.040,-2.329,-1.820,-1.159
C6,-0.352,3.327,3.961,-1.385,-0.849,-0.670
C7,1.793,1.792,-1.244,-0.664,-0.005,-1.586
C8,-0.808,-0.548,1.901,0.092,1.105,-1.342
C9,-0.355,-1.454,-4.687,0.308,1.687,0.082
C10,0.264,-0.495,2.159,0.566,0.858,1.131
C11,0.134,0.233,-0.633,0.781,1.406,2.395
C12,0.176,-0.343,0.490,0.791,2.794,2.528
Cl13,-0.005,-0.076,-0.011,1.077,3.499,4.091
C14,-0.892,0.980,-2.050,0.617,3.617,1.454
C15,0.758,2.160,3.682,0.339,3.035,0.148
H16,0.305,0.081,0.204,3.367,-2.173,0.377
H17,0.205,-0.279,0.757,0.070,-2.520,-2.258
H18,-0.013,0.602,0.043,-0.058,-3.998,-1.274
H19,-0.043,0.339,-0.138,-1.182,-2.677,0.546
H20,-0.196,-0.085,-0.442,-2.329,-1.969,-2.219
H21,0.267,0.159,-0.207,-3.274,-1.997,-0.648
H22,0.484,-1.224,-2.086,-1.673,-0.273,0.322
H23,-0.215,-0.265,-0.175,-0.698,-0.254,-2.637
H24,-0.138,-0.242,0.249,0.519,1.672,-2.170
H25,-0.049,-0.001,-0.223,0.627,-0.214,1.025
H26,-0.003,-0.340,0.421,1.013,0.794,3.236
H27,0.133,-1.034,-0.244,0.599,4.720,1.607
H28,-0.104,0.099,-0.598,0.175,3.702,-0.665

N#Cc1ccc(N(B(O)O)C(=O)O)cc1

Energy above the relaxed shape: 1.095 eV

atom,Fx (eV/Å),Fy (eV/Å),Fz (eV/Å),x (Å),y (Å),z (Å)
N1,-0.171,0.169,0.013,-2.093,-3.711,3.220
C2,1.733,0.622,-1.338,-1.637,-2.900,2.530
C3,-12.846,2.042,6.470,-0.923,-1.922,1.604
C4,2.378,-0.774,-0.991,-1.762,-0.701,1.459
C5,-0.927,-0.186,0.649,-1.214,0.267,0.631
C6,0.885,-0.640,-0.143,0.022,0.047,0.033
N7,0.003,-0.004,-0.034,0.581,1.041,-0.837
B8,-0.014,-0.015,0.015,0.559,0.835,-2.292
O9,-0.007,-0.025,-0.033,1.060,1.737,-3.157
O10,0.002,0.001,-0.024,-0.004,-0.330,-2.709
C11,-0.009,-0.002,-0.021,1.136,2.172,-0.302
O12,0.002,-0.004,0.016,1.623,3.082,-0.947
O13,0.007,0.019,0.008,1.098,2.188,1.038
C14,0.359,1.187,-0.810,0.708,-1.141,0.246
C15,8.273,-2.128,-3.769,0.164,-2.117,1.067
H16,0.122,-0.382,0.126,-2.719,-0.541,1.931
H17,0.003,0.065,-0.035,-1.738,1.193,0.449
H18,0.013,0.029,0.022,1.416,2.499,-2.674
H19,0.000,0.009,0.016,0.006,-0.397,-3.665
H20,-0.015,-0.020,-0.002,1.518,3.017,1.297
H21,0.008,0.039,-0.023,1.660,-1.300,-0.237
H22,0.201,-0.004,-0.115,0.687,-3.045,1.239